## Bond strengths, calculated (gas phase, 298.15 K, some bonds left out, ±0.6 kcal/mol)

### CN(C)C1CCC(C(=O)O)C(CO)C1

bond: radicals formed, bond dissociation enthalpy (kcal/mol)
- C-O: CN(C)C1CCC([C]=O)C(CO)C1 + hydroxyl radical ([OH]), 109.8
- O-H: CN(C)C1CCC(C([O])=O)C(CO)C1 + hydrogen atom ([H]), 107.3
- O-H: CN(C)C1CCC(C(=O)O)C(C[O])C1 + hydrogen atom ([H]), 105.8
- C-H: CN(C)C1[CH]C(CO)C(C(=O)O)CC1 + hydrogen atom ([H]), 99.5
- C-H: CN(C)C1C[CH]C(C(=O)O)C(CO)C1 + hydrogen atom ([H]), 99.4
- C-H: CN(C)C1[CH]CC(C(=O)O)C(CO)C1 + hydrogen atom ([H]), 98.9
- C-H: CN(C)C1CCC(C(=O)O)[C](CO)C1 + hydrogen atom ([H]), 98.1
- C-O: [CH2]C1CC(N(C)C)CCC1C(=O)O + hydroxyl radical ([OH]), 95.2
- C-H: CN(C)C1CCC(C(=O)O)C([CH]O)C1 + hydrogen atom ([H]), 94.0
- C-C: CN(C)C1CC[CH]C(CO)C1 + O=[C]O, 92.8
- C-H: CN(C)[C]1CCC(C(=O)O)C(CO)C1 + hydrogen atom ([H]), 92.2
- C-H: CN(C)C1CC[C](C(=O)O)C(CO)C1 + hydrogen atom ([H]), 91.6
- C-H: [CH2]N(C)C1CCC(C(=O)O)C(CO)C1 + hydrogen atom ([H]), 91.1
- C-C: CN(C)C1C[CH]C(C(=O)O)CC1 + [CH2]O, 87.2
- C-N: C[N]C + O=C(O)C1CC[CH]CC1CO, 77.4
- C-N: methyl radical ([CH3]) + C[N]C1CCC(C(=O)O)C(CO)C1, 76.9

### CN(C)C1CCC(O)CC1C(C)(C)C

- O-H: CN(C)C1CCC([O])CC1C(C)(C)C + hydrogen atom ([H]), 106.2
- C-H: [CH2]C(C)(C)C1CC(O)CCC1N(C)C + hydrogen atom ([H]), 102.0
- C-H: CN(C)C1C[CH]C(O)CC1C(C)(C)C + hydrogen atom ([H]), 100.4
- C-H: CN(C)C1[CH]CC(O)CC1C(C)(C)C + hydrogen atom ([H]), 99.3
- C-H: CN(C)C1CCC(O)[CH]C1C(C)(C)C + hydrogen atom ([H]), 99.2
- C-O: CN(C)C1CC[CH]CC1C(C)(C)C + hydroxyl radical ([OH]), 96.4
- C-H: CN(C)C1CC[C](O)CC1C(C)(C)C + hydrogen atom ([H]), 94.5
- C-H: CN(C)[C]1CCC(O)CC1C(C)(C)C + hydrogen atom ([H]), 94.4
- C-H: [CH2]N(C)C1CCC(O)CC1C(C)(C)C + hydrogen atom ([H]), 91.0
- C-C: C[C](C)C1CC(O)CCC1N(C)C + methyl radical ([CH3]), 82.8
- C-C: CN(C)C1[CH]CC(O)CC1 + tert-butyl radical (C[C](C)C), 80.9
- C-N: methyl radical ([CH3]) + C[N]C1CCC(O)CC1C(C)(C)C, 75.6
- C-N: C[N]C + CC(C)(C)C1[CH]CCC(O)C1, 75.1

### COC(=O)C1CC(Br)CCC1S

- C-O: methoxy radical (C[O]) + O=[C]C1CC(Br)CCC1S, 101.1
- C-H: [CH2]OC(=O)C1CC(Br)CCC1S + hydrogen atom ([H]), 99.6
- C-H: COC(=O)C1CC(Br)C[CH]C1S + hydrogen atom ([H]), 99.1
- C-H: COC(=O)C1C[C](Br)CCC1S + hydrogen atom ([H]), 98.1
- C-H: COC(=O)C1[CH]C(Br)CCC1S + hydrogen atom ([H]), 97.5
- C-H: COC(=O)C1CC(Br)[CH]CC1S + hydrogen atom ([H]), 96.4
- C-H: COC(=O)C1CC(Br)CC[C]1S + hydrogen atom ([H]), 95.3
- C-C: CO[C]=O + SC1[CH]CC(Br)CC1, 92.3
- C-H: COC(=O)[C]1CC(Br)CCC1S + hydrogen atom ([H]), 90.8
- C-O: methyl radical ([CH3]) + [O]C(=O)C1CC(Br)CCC1S, 88.4
- S-H: COC(=O)C1CC(Br)CCC1[S] + hydrogen atom ([H]), 88.1
- C-S: COC(=O)C1[CH]CCC(Br)C1 + sulfanyl radical ([SH]), 75.5
- C-Br: COC(=O)C1C[CH]CCC1S + bromine atom ([Br]), 71.8

### COC(=O)C1CC(C2CC2)CCC1[N+](=O)[O-]

- C-H: COC(=O)C1CC(C2[CH]C2)CCC1[N+](=O)[O-] + hydrogen atom ([H]), 109.7
- C-H: COC(=O)C1CC([C]2CC2)CCC1[N+](=O)[O-] + hydrogen atom ([H]), 106.7
- C-O: methoxy radical (C[O]) + O=[C]C1CC(C2CC2)CCC1[N+](=O)[O-], 103.1
- C-H: COC(=O)C1[CH]C(C2CC2)CCC1[N+](=O)[O-] + hydrogen atom ([H]), 101.7
- C-H: COC(=O)C1CC(C2CC2)C[CH]C1[N+](=O)[O-] + hydrogen atom ([H]), 101.2
- C-H: COC(=O)C1CC(C2CC2)[CH]CC1[N+](=O)[O-] + hydrogen atom ([H]), 101.0
- C-H: [CH2]OC(=O)C1CC(C2CC2)CCC1[N+](=O)[O-] + hydrogen atom ([H]), 99.9
- C-C: COC(=O)C1C[CH]CCC1[N+](=O)[O-] + [CH]1CC1, 99.0
- C-H: COC(=O)C1C[C](C2CC2)CCC1[N+](=O)[O-] + hydrogen atom ([H]), 96.7
- C-H: COC(=O)C1CC(C2CC2)CC[C]1[N+](=O)[O-] + hydrogen atom ([H]), 95.6
- C-C: CO[C]=O + O=[N+]([O-])C1[CH]CC(C2CC2)CC1, 93.2
- C-H: COC(=O)[C]1CC(C2CC2)CCC1[N+](=O)[O-] + hydrogen atom ([H]), 93.0
- C-O: methyl radical ([CH3]) + [O]C(=O)C1CC(C2CC2)CCC1[N+](=O)[O-], 89.6
- C-N: COC(=O)C1[CH]CCC(C2CC2)C1 + O=[N+][O-], 63.8

### COC(=O)C1CC(Cl)CCC1C(C)=O

- C-O: methoxy radical (C[O]) + CC(=O)C1CCC(Cl)CC1[C]=O, 101.2
- C-H: COC(=O)C1CC(Cl)C[CH]C1C(C)=O + hydrogen atom ([H]), 99.7
- C-H: [CH2]OC(=O)C1CC(Cl)CCC1C(C)=O + hydrogen atom ([H]), 99.7
- C-H: COC(=O)C1[CH]C(Cl)CCC1C(C)=O + hydrogen atom ([H]), 98.6
- C-H: COC(=O)C1CC(Cl)[CH]CC1C(C)=O + hydrogen atom ([H]), 98.4
- C-H: COC(=O)C1C[C](Cl)CCC1C(C)=O + hydrogen atom ([H]), 97.2
- C-H: [CH2]C(=O)C1CCC(Cl)CC1C(=O)OC + hydrogen atom ([H]), 96.4
- C-C: CO[C]=O + CC(=O)C1[CH]CC(Cl)CC1, 93.9
- C-H: COC(=O)C1CC(Cl)CC[C]1C(C)=O + hydrogen atom ([H]), 91.8
- C-H: COC(=O)[C]1CC(Cl)CCC1C(C)=O + hydrogen atom ([H]), 91.8
- C-O: methyl radical ([CH3]) + CC(=O)C1CCC(Cl)CC1C([O])=O, 88.9
- C-C: COC(=O)C1CC(Cl)CCC1[C]=O + methyl radical ([CH3]), 85.9
- C-Cl: COC(=O)C1C[CH]CCC1C(C)=O + chlorine atom ([Cl]), 85.4
- C-C: COC(=O)C1[CH]CCC(Cl)C1 + acetyl radical (C[C]=O), 84.0

### COC(=O)C1CC(F)CCC1Cl

- C-F: COC(=O)C1C[CH]CCC1Cl + fluorine atom ([F]), 115.7
- C-H: COC(=O)C1[CH]C(F)CCC1Cl + hydrogen atom ([H]), 101.4
- C-H: COC(=O)C1CC(F)[CH]CC1Cl + hydrogen atom ([H]), 101.2
- C-O: methoxy radical (C[O]) + O=[C]C1CC(F)CCC1Cl, 101.0
- C-H: COC(=O)C1C[C](F)CCC1Cl + hydrogen atom ([H]), 99.9
- C-H: COC(=O)C1CC(F)C[CH]C1Cl + hydrogen atom ([H]), 98.8
- C-H: COC(=O)C1CC(F)CC[C]1Cl + hydrogen atom ([H]), 98.6
- C-H: COC(=O)[C]1CC(F)CCC1Cl + hydrogen atom ([H]), 92.3
- C-C: CO[C]=O + FC1C[CH]C(Cl)CC1, 91.6
- C-O: methyl radical ([CH3]) + [O]C(=O)C1CC(F)CCC1Cl, 88.9
- C-Cl: COC(=O)C1[CH]CCC(F)C1 + chlorine atom ([Cl]), 86.3

### COC(=O)C1CC(NC(C)=O)CCC1O

- O-H: COC(=O)C1CC(NC(C)=O)CCC1[O] + hydrogen atom ([H]), 109.4
- N-H: COC(=O)C1CC([N]C(C)=O)CCC1O + hydrogen atom ([H]), 107.7
- C-O: methoxy radical (C[O]) + CC(=O)NC1CCC(O)C([C]=O)C1, 101.6
- C-H: COC(=O)C1CC(NC(C)=O)C[CH]C1O + hydrogen atom ([H]), 101.2
- C-H: COC(=O)C1[CH]C(NC(C)=O)CCC1O + hydrogen atom ([H]), 101.1
- C-H: COC(=O)C1CC(NC(C)=O)[CH]CC1O + hydrogen atom ([H]), 100.9
- C-O: COC(=O)C1[CH]CCC(NC(C)=O)C1 + hydroxyl radical ([OH]), 99.8
- C-H: [CH2]OC(=O)C1CC(NC(C)=O)CCC1O + hydrogen atom ([H]), 99.7
- C-H: [CH2]C(=O)NC1CCC(O)C(C(=O)OC)C1 + hydrogen atom ([H]), 99.2
- C-N: COC(=O)C1CC([NH])CCC1O + acetyl radical (C[C]=O), 97.4
- C-N: COC(=O)C1C[CH]CCC1O + CC([NH])=O, 96.9
- C-H: COC(=O)C1C[C](NC(C)=O)CCC1O + hydrogen atom ([H]), 96.6
- C-C: CO[C]=O + CC(=O)NC1C[CH]C(O)CC1, 95.7
- C-H: COC(=O)C1CC(NC(C)=O)CC[C]1O + hydrogen atom ([H]), 94.5
- C-H: COC(=O)[C]1CC(NC(C)=O)CCC1O + hydrogen atom ([H]), 94.3
- C-O: methyl radical ([CH3]) + CC(=O)NC1CCC(O)C(C([O])=O)C1, 89.8
- C-C: COC(=O)C1CC(N[C]=O)CCC1O + methyl radical ([CH3]), 89.1